Computed electron affinities of radicals (isolated molecules, 298.15 K, from a machine-learned potential, ±2 kJ/mol)

| radical | anion | electron affinity (kJ/mol) |
| --- | --- | --- |
| [C]#CC1CCCC(C(=O)N=[N+]=[N-])C1 | [C-]#CC1CCCC(C(=O)N=[N+]=[N-])C1 | 311 |
| C#CC1CCC[C](C(=O)N=[N+]=[N-])C1 | C#CC1CCC[C-](C(=O)N=[N+]=[N-])C1 | 213 |
| [C]#CC1CCCC(C(C)C)C1 | [C-]#CC1CCCC(C(C)C)C1 | 286 |
| [C]#CC1CCCC(C(N)=O)C1 | [C-]#CC1CCCC(C(N)=O)C1 | 309 |
| C#CC1CCC[C](C(N)=O)C1 | C#CC1CCC[C-](C(N)=O)C1 | 148 |
| C#CC1CCCC(C([NH])=O)C1 | C#CC1CCCC(C([NH-])=O)C1 | 291 |
| [C]#CC1CCCC(C=O)C1 | [C-]#CC1CCCC(C=O)C1 | 311 |
| C#CC1CCC[C](C=O)C1 | C#CC1CCC[C-](C=O)C1 | 174 |
| [C]#CC1CCCC(CC)C1 | [C-]#CC1CCCC(CC)C1 | 279 |
| [C]#CC1CCCC(CO)C1 | [C-]#CC1CCCC(CO)C1 | 316 |
| C#CC1CCCC(C[O])C1 | C#CC1CCCC(C[O-])C1 | 202 |
| [C]#CC1CCCC(Cc2ccccc2)C1 | [C-]#CC1CCCC(Cc2ccccc2)C1 | 294 |
| [C]#CC1CCCC(N)C1 | [C-]#CC1CCCC(N)C1 | 289 |
| C#CC1CCCC([NH])C1 | C#CC1CCCC([NH-])C1 | 105 |
| [C]#CC1CCCC(NC(C)=O)C1 | [C-]#CC1CCCC(NC(C)=O)C1 | 346 |
| C#CC1CCCC([N]C(C)=O)C1 | C#CC1CCCC([N-]C(C)=O)C1 | 278 |
| C#CC1CCCC(NC([CH2])=O)C1 | C#CC1CCCC(NC([CH2-])=O)C1 | 160 |
| [C]#CC1CCCC(O)C1 | [C-]#CC1CCCC(O)C1 | 296 |
| C#CC1CCCC([O])C1 | C#CC1CCCC([O-])C1 | 213 |
| [C]#CC1CCCC(OC)C1 | [C-]#CC1CCCC(OC)C1 | 294 |
| [C]#CC1CCCC(OP(=O)(OC)OC)C1 | [C-]#CC1CCCC(OP(=O)(OC)OC)C1 | 316 |